# Deprotonation enthalpies of COC(=O)CN=CCc1ccccc1, computed (isolated molecules, 298.15 K, machine-learned potential, ±0.03 eV)

| ion formed | atom | deprotonation enthalpy (eV) |
| --- | --- | --- |
| COC(=O)[CH-]N=CCc1ccccc1 | C | 15.413 |